## Reaction enthalpies from bond strengths (computed, gas phase, 298.15 K, bond dissociation enthalpies in kJ/mol, machine-learned potential, ±2 kJ/mol)

ClC1CCCC1Br + chlorine, ClCl → hydrogen chloride, Cl + ClC1CC(Cl)C(Br)C1; broken H-C in ClC1CCCC1Br 407.2, Cl-Cl in chlorine, ClCl 242.0; formed H-Cl in hydrogen chloride, Cl 431.1, C-Cl in ClC1CC(Cl)C(Br)C1 338.8; ΔH 649.2 - 769.9 = -120.7 kJ/mol